Computed isomers (isolated molecules, 298.15 K):

C10H7F2N5O (±0.03 eV)

isomer: ΔH relative to the lowest isomer listed (eV)
- O=C(Nc1cnccn1)c1ccc(C(F)F)nn1: 0.000
- O=C(Nc1cnnnc1C(F)F)c1ccncc1: 1.008

C9H13NO3 (±0.01 eV)

- C=C[C@@H](OC/C=C/C(=C)C)[N+](=O)[O-]: 0.000
- C=C[C@@H](OC/C=C\C(=C)C)[N+](=O)[O-]: 0.145

C8H18OSSi (±0.02 eV)

- CCCSC(=O)C[Si](C)(C)C: 0.000
- CSC[C@@H](CC=O)[Si](C)(C)C: 0.803
- C[S@@](=O)[C@H]1CC[C@@H]1[Si](C)(C)C: 1.865

C5H7ClS (±0.014 eV)

- C=C(/C=C/S)CCl: 0.000
- C=C(S)/C=C/CCl: 0.003
- C=CCS/C=C\Cl: 0.281
- S/C(=C\Cl)C1CC1: 0.361
- C=CS[C@@H](Cl)C=C: 0.392

C12H23FN2O2 (±0.012 eV)

- CC[C@@](C)(CC(=O)OCF)[C@]1(NC)C[C@H]1CN: 0.000
- CC[C@@](C)(CC(=O)OCF)[C@@]1(NC)C[C@@H]1CN: 0.155
- CC[C@@](C)(CC(=O)OCF)[C@@]1(NC)C[C@H]1CN: 0.265
- CC[C@@](C)(CC(=O)OCF)[C@]1(NC)C[C@@H]1CN: 0.329

C10H12 (±0.009 eV)

- C=C(C)C(=C)/C=C/C#CC: 0.000
- C=C(C)C(=C)/C=C\C#CC: 0.026

C8H7F2NO (±0.01 eV)

- O/N=C/c1ccc(C(F)F)cc1: 0.000
- O/N=C\c1ccc(C(F)F)cc1: 0.099

C7H12O3 (±0.02 eV)

- O=C(O)[C@@H](O)CC1CCC1: 0.000
- O=C(CC(O)O)CC1CC1: 0.525
- C=CCCC(=O)[C@@H](O)CO: 0.569
- C=C[C@@H](COC)OC(C)=O: 0.660